## Computed bonds broken and formed (isolated molecules, 298.15 K, bond dissociation enthalpies in kcal/mol, machine-learned potential, ±0.5 kcal/mol)

C=CCCCC#N + OO → N#CCCCC=CO + O: ΔH -65.8 kcal/mol
  broken: C-H in C=CCCCC#N 111.6, O-O in OO 50.1
  formed: C-O in N#CCCCC=CO 108.9, H-O in O 118.6

CC(=O)ON=CC(=O)O + Br → CC(=O)ON=CBr + O=CO: ΔH 9.3 kcal/mol
  broken: C-C in CC(=O)ON=CC(=O)O 94.9, Br-H in Br 87.2
  formed: C-Br in CC(=O)ON=CBr 74.4, C-H in O=CO 98.4

C=CCC(=NC)OC + N → CN + C=CCC(O)=NC: ΔH 0.4 kcal/mol
  broken: C-O in C=CCC(=NC)OC 71.9, N-H in N 107.2
  formed: C-N in CN 84.2, O-H in C=CCC(O)=NC 94.5